Bonds broken and formed (calculated, isolated molecules, 298.15 K, bond dissociation enthalpies in kcal/mol, ±0.5 kcal/mol)

CN(CBr)N=O + C (methane) -> CN(C)N=O + CBr (bromomethane); broken N-C in CN(CBr)N=O 68.5, C-H in C (methane) 104.7; formed N-C in CN(C)N=O 68.3, C-H in CBr (bromomethane) 100.6; ΔH 173.2 - 168.9 = 4.3 kcal/mol

CN(CC1CC1)N=O + F (hydrogen fluoride) -> CN(CF)N=O + C1CC1 (cyclopropane); broken C-C in CN(CC1CC1)N=O 88.3, F-H in F (hydrogen fluoride) 136.3; formed C-F in CN(CF)N=O 104.2, C-H in C1CC1 (cyclopropane) 108.7; ΔH 224.6 - 212.9 = 11.7 kcal/mol